**Calculated geometry (gas phase, Å, at the energy minimum)**

22
C9H9FO2S
H 1.3177 -1.8510 -3.6806
C 0.3897 -2.8058 -1.9848
H -1.5262 -0.1989 0.9711
C 0.5149 0.2573 0.4761
C -1.5535 1.6558 -0.0450
H 0.1838 -3.8023 -2.3358
C -0.8903 0.6876 0.9001
H 1.0616 1.1441 0.1408
H -1.4680 1.1332 2.9742
C 1.1444 -0.1390 1.8087
H -0.3150 2.2833 2.2564
C 1.0948 -0.6058 -1.8608
S -0.0183 -2.3625 -0.3829
F -0.7573 2.7841 -0.2004
O 2.0905 -0.8395 2.0000
H 1.5324 0.3219 -2.1988
C 0.5954 -0.7688 -0.5983
H -1.6837 1.2050 -1.0284
C -0.6266 1.2397 2.2955
C 0.9791 -1.7766 -2.6593
H -2.5201 1.9867 0.3348
O 0.4546 0.4515 2.8173
SMILES: O=C1OC[C@@H](CF)[C@@H]1c1cccs1

21
C7H10O4
C -0.8097 -1.5815 0.9955
H 2.1690 0.4893 -0.4235
H 0.4384 -2.2709 -0.3288
O 0.1904 2.8989 -0.6459
C 1.3745 0.0900 -2.4254
O 0.1312 -2.5277 0.5486
C -0.0271 0.4896 -0.3068
O 1.3738 -1.0848 -1.5981
H -1.1043 -1.8987 1.9961
H -1.1301 0.8845 2.7749
C 1.2805 0.2044 -0.9758
C -1.2212 0.8233 1.6949
H -0.8396 0.2119 -0.9883
C -0.2568 -0.1686 1.0512
H -2.2575 0.6011 1.4317
O -0.8829 2.1127 1.1563
H -1.7115 -1.5858 0.3704
H 0.4826 0.2278 -3.0223
H 0.6818 -0.1772 1.6109
H 2.3170 0.2912 -2.9146
C -0.1985 1.9705 -0.0011
SMILES: O=C1OC[C@@H](CO)[C@@H]1[C@@H]1CO1

21
C7H10O4
O -0.9236 -0.2993 -2.9125
H -1.9491 0.5665 0.7014
C -0.9694 -0.4657 -1.7299
H 0.8144 1.6205 1.6240
O -1.6282 -1.5026 -1.1607
H -0.7018 -2.2064 0.5409
H 1.7524 1.7812 -1.8552
H -0.4294 1.4295 -0.8795
H -2.4149 -1.7785 0.7088
O 0.0833 1.3919 2.2084
H -0.9040 -0.2802 2.7450
C 2.1204 0.9089 -1.3321
H 3.0554 0.4943 -1.6813
H 0.6045 -0.5889 1.8906
C -1.4691 -1.4785 0.2682
O 1.9936 0.9625 0.0989
C -0.3046 0.3744 -0.6464
C -0.2776 0.0593 1.9199
H 1.4350 -0.9891 -0.4897
C 1.1667 0.0523 -0.6379
C -1.0543 -0.0523 0.6190
SMILES: O=C1OC[C@@H](CO)[C@H]1[C@H]1CO1

20
C6H7F3O4
C -1.4629 -0.8459 -2.0218
F -2.5304 -1.5695 -2.2909
H -0.2532 3.0715 0.0986
C 0.1849 -0.5619 -0.3868
O -0.9973 -1.2208 -0.8199
H -1.5988 1.3404 0.6476
C 0.0395 0.0179 1.0039
H -0.5713 -0.6707 1.5912
F -1.8175 0.4495 -2.0371
O 2.0661 -1.1930 0.8448
O 1.5792 -2.4966 -0.9169
H -0.6362 1.7476 2.0788
H 1.5795 -0.1820 2.5587
C 1.3334 -1.5536 -0.2323
F -0.5721 -1.0071 -2.9962
H 0.4868 0.2129 -1.0932
C -0.5829 1.3956 1.0449
O 0.2255 2.2579 0.2591
C 1.4872 -0.0389 1.4866
H 2.0405 0.8470 1.1812
SMILES: O=C1OC[C@@H](CO)[C@@H]1OC(F)(F)F

23
C9H10O4
H -1.4558 2.7332 -0.9219
H -0.4106 -0.8586 3.8250
C 0.3420 -0.9104 0.7271
H 0.4184 1.8838 -2.8353
C -0.1740 1.0165 -0.9073
C -0.1365 -0.4893 -0.6113
C 0.1211 -1.0389 2.9097
C -0.0745 1.0064 -2.4281
H 0.7175 1.4843 -0.4843
C 1.2955 -1.6357 2.6110
C -1.4046 1.7645 -0.4235
H -1.2817 1.2115 1.4303
C 0.7262 -1.0285 -1.7481
O -0.4858 -0.5891 1.7712
O 1.3228 -2.0615 -1.8012
H -1.1417 -0.8988 -0.7778
C 1.4404 -1.5556 1.1860
O 0.7214 -0.1386 -2.7662
H -1.0569 0.8950 -2.8929
H 1.9753 -2.0853 3.3120
O -1.3928 2.0422 0.9573
H 2.2354 -1.9477 0.5790
H -2.3011 1.2005 -0.7106
SMILES: O=C1OC[C@@H](CO)[C@@H]1c1ccco1

23
C9H10O4
C 2.5390 -1.0211 1.2156
O -2.3405 -0.6586 1.3262
C -1.8252 -0.8836 0.0300
H 1.4959 -1.5490 3.1181
H -2.2418 1.0824 -0.6819
H -0.2735 -0.7318 -2.1377
H 3.4797 -1.5408 1.2404
O -0.0227 1.3028 -2.3518
O 0.5256 -0.2654 1.8118
C 0.3936 1.8873 -1.2042
C -0.8710 0.1794 -2.0658
H -1.6537 0.1593 -2.8181
C -0.2114 1.1553 -0.0086
C 0.8300 0.2767 0.5930
H -0.9917 -1.5930 0.0539
H -0.5351 1.8889 0.7273
C 1.5819 -1.0536 2.1695
O 1.1323 2.8247 -1.1895
H -2.6295 -1.3400 -0.5470
H -1.5896 -0.5058 1.9062
C 2.0494 -0.1517 0.1857
H 2.5483 0.1362 -0.7234
C -1.3901 0.4011 -0.6496
SMILES: O=C1OC[C@@H](CO)[C@H]1c1ccco1